## Geometry and vibrations (computed, gas phase, Å, at the energy minimum)

### C[P@](CF)[C@H](OC(=O)n1nnnc1Br)[C@H](O)CO, C7H11BrFN4O4P

Vibrational wavenumbers, cm⁻¹: 11, 26, 40, 46, 71, 100, 122, 126, 139, 155, 157, 187, 207, 219, 229, 236, 243, 252, 261, 312, 355, 372, 393, 432, 437, 459, 507, 579, 650, 678, 687, 714, 730, 765, 776, 836, 851, 898, 925, 933, 970, 979, 990, 1016, 1064, 1068, 1111, 1132, 1148, 1186, 1192, 1225, 1273, 1274, 1299, 1321, 1326, 1336, 1350, 1357, 1399, 1429, 1434, 1451, 1465, 1466, 1474, 1483, 1520, 1833, 3037, 3043, 3059, 3083, 3089, 3100, 3124, 3132, 3143, 3789, 3871
Zero-point energy: 539 kJ/mol
Entropy at 298.15 K (vibrations below 60 cm^-1 counted as 60): 604.8 J/(mol K)
Rotational constants (GHz): 0.500, 0.176, 0.163

29
C7H11BrFN4O4P
C -1.096 0.423 2.584
P -0.055 -0.985 2.048
C 1.611 -0.218 2.209
F 1.716 1.093 1.730
C -0.313 -0.908 0.208
O 0.038 0.370 -0.391
C 1.275 0.482 -0.827
O 2.138 -0.345 -0.842
N 1.480 1.797 -1.327
N 0.456 2.670 -1.544
N 0.985 3.745 -1.991
N 2.347 3.641 -2.077
C 2.630 2.435 -1.668
Br 4.333 1.751 -1.550
C -1.792 -1.083 -0.151
O -2.384 -2.087 0.641
C -1.974 -1.391 -1.623
O -1.384 -2.670 -1.831
H -2.142 0.126 2.539
H -0.855 0.651 3.622
H -0.933 1.313 1.979
H 1.858 -0.189 3.271
H 2.350 -0.823 1.685
H 0.292 -1.685 -0.259
H -2.307 -0.150 0.079
H -2.113 -2.933 0.266
H -3.042 -1.414 -1.846
H -1.494 -0.625 -2.234
H -1.626 -2.990 -2.700

### C[P@](CF)[C@@H](OC(=O)n1nnnc1Br)[C@H](O)CO, C7H11BrFN4O4P

Vibrational wavenumbers, cm⁻¹: 13, 26, 33, 41, 63, 73, 86, 118, 123, 147, 158, 181, 186, 215, 239, 243, 249, 253, 298, 331, 355, 363, 384, 404, 431, 468, 475, 561, 673, 682, 713, 714, 722, 762, 778, 859, 896, 906, 914, 933, 947, 973, 1007, 1042, 1055, 1065, 1110, 1131, 1148, 1184, 1203, 1210, 1253, 1278, 1293, 1325, 1329, 1338, 1342, 1348, 1403, 1428, 1436, 1457, 1464, 1473, 1482, 1492, 1516, 1839, 3036, 3038, 3053, 3088, 3090, 3103, 3118, 3129, 3133, 3788, 3869
Zero-point energy: 539 kJ/mol
Entropy at 298.15 K (vibrations below 60 cm^-1 counted as 60): 613.9 J/(mol K)
Rotational constants (GHz): 0.501, 0.164, 0.141

29
C7H11BrFN4O4P
C -1.438 2.186 -1.037
P -0.804 1.951 0.669
C 0.912 2.566 0.365
F 1.633 2.542 1.556
C -0.483 0.124 0.605
O 0.276 -0.191 -0.589
C -0.094 -1.267 -1.252
O -1.010 -2.004 -1.047
N 0.787 -1.445 -2.360
N 1.688 -0.495 -2.739
N 2.287 -0.953 -3.771
N 1.828 -2.197 -4.111
C 0.903 -2.477 -3.235
Br -0.053 -4.049 -3.203
C 0.316 -0.422 1.790
O 0.586 -1.794 1.591
C -0.408 -0.203 3.102
O -1.642 -0.906 2.996
H -0.733 1.845 -1.795
H -1.651 3.243 -1.192
H -2.373 1.638 -1.144
H 1.446 1.962 -0.368
H 0.859 3.598 0.019
H -1.445 -0.385 0.550
H 1.284 0.078 1.829
H -0.242 -2.266 1.734
H -0.573 0.861 3.279
H 0.209 -0.613 3.903
H -2.063 -0.927 3.856

### C[P@](CF)[C@@H](OC(=O)n1nnnc1Br)[C@@H](O)CO, C7H11BrFN4O4P

Vibrational wavenumbers, cm⁻¹: 14, 28, 42, 69, 88, 92, 103, 123, 142, 156, 173, 186, 202, 227, 234, 242, 246, 254, 326, 336, 361, 381, 418, 434, 476, 527, 550, 594, 631, 677, 686, 712, 732, 741, 771, 834, 861, 903, 920, 939, 944, 970, 1025, 1040, 1059, 1079, 1102, 1106, 1144, 1175, 1209, 1237, 1269, 1297, 1307, 1321, 1341, 1341, 1352, 1383, 1390, 1430, 1432, 1457, 1468, 1471, 1476, 1485, 1513, 1817, 3025, 3037, 3045, 3056, 3097, 3108, 3118, 3130, 3157, 3784, 3809
Zero-point energy: 541 kJ/mol
Entropy at 298.15 K (vibrations below 60 cm^-1 counted as 60): 599.6 J/(mol K)
Rotational constants (GHz): 0.458, 0.168, 0.139

29
C7H11BrFN4O4P
C -2.628 1.313 -0.706
P -1.684 -0.206 -0.317
C -2.388 -0.570 1.347
F -2.420 0.542 2.188
C -0.076 0.509 0.315
O 0.685 -0.623 0.852
C 1.206 -1.474 -0.003
O 1.307 -1.384 -1.194
N 1.691 -2.609 0.700
N 1.307 -2.895 1.979
N 1.865 -4.003 2.284
N 2.629 -4.487 1.255
C 2.501 -3.622 0.289
Br 3.338 -3.754 -1.343
C 0.720 1.347 -0.689
O 0.346 1.113 -2.034
C 0.509 2.831 -0.447
O 1.257 3.596 -1.363
H -3.665 1.018 -0.865
H -2.246 1.740 -1.629
H -2.593 2.048 0.095
H -3.411 -0.927 1.229
H -1.793 -1.342 1.836
H -0.259 1.089 1.218
H 1.784 1.134 -0.549
H 0.641 0.223 -2.255
H -0.557 3.070 -0.511
H 0.860 3.090 0.551
H 1.074 3.233 -2.234

### CN(c1nc2c(o1)OCCCN2)[C@H]1CC[C@H]2NCCC[C@H]2C1, C16H26N4O2

Vibrational wavenumbers, cm⁻¹: 21, 30, 47, 66, 86, 129, 145, 159, 173, 188, 206, 227, 261, 280, 304, 313, 329, 340, 353, 364, 379, 406, 425, 432, 452, 474, 494, 517, 550, 564, 599, 626, 647, 669, 688, 737, 742, 745, 792, 801, 828, 852, 869, 873, 894, 921, 922, 936, 962, 965, 994, 996, 1009, 1023, 1037, 1041, 1081, 1095, 1101, 1105, 1133, 1137, 1146, 1148, 1152, 1162, 1170, 1172, 1192, 1207, 1234, 1234, 1253, 1259, 1269, 1282, 1299, 1306, 1313, 1326, 1339, 1352, 1353, 1362, 1367, 1372, 1378, 1380, 1394, 1395, 1396, 1403, 1405, 1419, 1428, 1449, 1457, 1465, 1485, 1487, 1491, 1496, 1498, 1500, 1501, 1503, 1504, 1512, 1520, 1522, 1646, 1774, 2956, 2997, 3007, 3010, 3019, 3020, 3020, 3024, 3029, 3037, 3038, 3049, 3066, 3074, 3075, 3087, 3091, 3092, 3094, 3095, 3101, 3117, 3123, 3164, 3496, 3578
Zero-point energy: 1117 kJ/mol
Entropy at 298.15 K (vibrations below 60 cm^-1 counted as 60): 589.5 J/(mol K)
Rotational constants (GHz): 0.651, 0.128, 0.120

48
C16H26N4O2
C 1.806 1.629 0.958
N 1.339 0.905 -0.211
C 0.300 1.510 -0.860
N -0.158 2.711 -0.675
C -1.153 2.840 -1.646
C -1.231 1.699 -2.355
O -0.289 0.815 -1.860
O -2.031 1.225 -3.321
C -2.279 2.173 -4.362
C -3.031 3.413 -3.903
C -2.202 4.424 -3.118
N -1.930 3.991 -1.755
C 1.315 -0.563 -0.161
C 2.692 -1.144 0.215
C 2.768 -1.589 1.671
C 1.720 -2.658 2.017
N 1.382 -2.501 3.431
C 0.260 -3.324 3.865
C -0.993 -3.097 3.030
C -0.677 -3.384 1.569
C 0.516 -2.577 1.054
C 0.214 -1.111 0.759
H 1.123 1.539 1.809
H 1.887 2.681 0.704
H 2.785 1.254 1.243
H -2.871 1.626 -5.091
H -1.324 2.457 -4.815
H -3.903 3.114 -3.318
H -3.392 3.910 -4.806
H -1.273 4.617 -3.675
H -2.756 5.359 -3.054
H -1.515 4.724 -1.199
H 1.088 -0.884 -1.176
H 3.468 -0.412 -0.011
H 2.891 -2.002 -0.428
H 3.765 -1.955 1.913
H 2.597 -0.727 2.321
H 2.162 -3.655 1.914
H 1.163 -1.527 3.611
H 0.077 -3.121 4.920
H 0.564 -4.372 3.787
H -1.806 -3.740 3.375
H -1.326 -2.063 3.154
H -1.544 -3.196 0.934
H -0.442 -4.449 1.475
H 0.823 -3.035 0.107
H -0.757 -0.991 0.276
H 0.180 -0.537 1.689

### CN(c1nc2c(o1)OCCCN2)[C@H]1CC[C@H]2NCCC[C@@H]2C1, C16H26N4O2

Vibrational wavenumbers, cm⁻¹: 23, 27, 41, 62, 82, 119, 124, 151, 172, 179, 198, 202, 233, 276, 290, 312, 322, 337, 343, 353, 369, 406, 426, 431, 440, 464, 478, 515, 522, 534, 591, 609, 635, 675, 690, 739, 744, 766, 800, 814, 840, 859, 867, 885, 894, 916, 922, 927, 956, 969, 1000, 1008, 1015, 1024, 1040, 1070, 1088, 1098, 1104, 1133, 1135, 1148, 1151, 1157, 1158, 1166, 1169, 1176, 1188, 1207, 1233, 1246, 1253, 1259, 1271, 1282, 1309, 1314, 1318, 1326, 1333, 1346, 1347, 1353, 1358, 1377, 1381, 1384, 1391, 1395, 1397, 1403, 1405, 1413, 1428, 1455, 1458, 1465, 1482, 1486, 1491, 1493, 1496, 1501, 1502, 1503, 1503, 1514, 1518, 1522, 1648, 1775, 2956, 2977, 2994, 3010, 3010, 3017, 3019, 3025, 3031, 3032, 3038, 3041, 3062, 3067, 3072, 3080, 3084, 3088, 3093, 3094, 3100, 3118, 3124, 3164, 3486, 3578
Zero-point energy: 1115 kJ/mol
Entropy at 298.15 K (vibrations below 60 cm^-1 counted as 60): 597.6 J/(mol K)
Rotational constants (GHz): 0.588, 0.130, 0.118

48
C16H26N4O2
C -2.888 -0.141 1.189
N -1.904 0.125 0.155
C -1.611 -0.950 -0.634
N -2.253 -2.076 -0.712
C -1.582 -2.773 -1.718
C -0.570 -2.016 -2.183
O -0.571 -0.818 -1.490
O 0.436 -2.186 -3.053
C 0.034 -2.826 -4.266
C -0.478 -4.245 -4.075
C -1.888 -4.354 -3.504
N -1.941 -4.070 -2.077
C -0.798 1.037 0.464
C -1.286 2.366 1.019
C -0.132 3.375 0.990
C 1.234 2.728 1.252
N 2.140 3.739 1.790
C 3.443 3.191 2.153
C 3.355 2.005 3.107
C 2.459 0.928 2.511
C 1.090 1.482 2.131
C 0.234 0.421 1.422
H -3.283 0.801 1.557
H -3.695 -0.722 0.754
H -2.474 -0.712 2.026
H -0.730 -2.212 -4.753
H 0.932 -2.831 -4.878
H -0.485 -4.709 -5.065
H 0.221 -4.805 -3.452
H -2.247 -5.372 -3.643
H -2.544 -3.682 -4.076
H -2.843 -4.287 -1.680
H -0.314 1.244 -0.490
H -1.635 2.230 2.045
H -2.131 2.732 0.435
H -0.101 3.890 0.030
H -0.303 4.144 1.748
H 1.670 2.403 0.299
H 1.712 4.148 2.614
H 4.044 3.994 2.580
H 3.936 2.876 1.229
H 2.943 2.345 4.063
H 4.352 1.608 3.309
H 2.345 0.085 3.196
H 2.933 0.534 1.605
H 0.581 1.798 3.052
H -0.284 -0.185 2.169
H 0.878 -0.258 0.858

### CN(c1nc2c(o1)OCCCN2)[C@H]1CC[C@@H]2NCCC[C@@H]2C1, C16H26N4O2

Vibrational wavenumbers, cm⁻¹: 19, 30, 40, 61, 104, 116, 147, 162, 169, 179, 187, 220, 253, 269, 288, 316, 322, 338, 353, 373, 383, 402, 413, 421, 451, 461, 484, 517, 526, 597, 606, 620, 634, 678, 704, 744, 755, 770, 782, 803, 824, 843, 866, 888, 893, 911, 922, 944, 956, 968, 997, 1001, 1008, 1031, 1040, 1058, 1068, 1087, 1098, 1106, 1132, 1134, 1143, 1152, 1153, 1171, 1178, 1189, 1197, 1207, 1233, 1241, 1252, 1257, 1261, 1284, 1304, 1306, 1313, 1326, 1336, 1339, 1347, 1351, 1363, 1377, 1379, 1394, 1395, 1396, 1402, 1412, 1417, 1421, 1427, 1448, 1465, 1468, 1483, 1484, 1489, 1496, 1497, 1500, 1503, 1506, 1510, 1519, 1520, 1526, 1646, 1775, 2951, 2956, 3004, 3010, 3017, 3018, 3023, 3027, 3032, 3034, 3036, 3039, 3066, 3072, 3076, 3079, 3082, 3089, 3094, 3095, 3099, 3123, 3123, 3164, 3523, 3576
Zero-point energy: 1116 kJ/mol
Entropy at 298.15 K (vibrations below 60 cm^-1 counted as 60): 592.0 J/(mol K)
Rotational constants (GHz): 0.650, 0.130, 0.115

48
C16H26N4O2
C 1.428 2.140 -1.779
N 0.676 0.958 -1.392
C -0.675 1.103 -1.262
N -1.503 0.325 -0.632
C -2.751 0.899 -0.880
C -2.593 1.992 -1.649
O -1.243 2.145 -1.909
O -3.394 2.958 -2.123
C -4.627 2.462 -2.647
C -5.510 1.782 -1.611
C -5.075 0.376 -1.214
N -3.919 0.376 -0.328
C 1.285 0.011 -0.455
C 2.532 -0.641 -1.034
C 3.050 -1.699 -0.063
C 3.369 -1.089 1.307
N 3.885 -2.038 2.293
C 2.910 -3.032 2.734
C 1.735 -2.327 3.388
C 1.109 -1.339 2.411
C 2.162 -0.355 1.901
C 1.595 0.650 0.898
H 2.442 1.844 -2.030
H 0.974 2.585 -2.658
H 1.464 2.895 -0.988
H -5.126 3.342 -3.043
H -4.410 1.771 -3.467
H -6.508 1.710 -2.051
H -5.585 2.413 -0.724
H -4.884 -0.199 -2.131
H -5.890 -0.108 -0.677
H -3.727 -0.543 0.043
H 0.533 -0.764 -0.314
H 3.313 0.108 -1.190
H 2.299 -1.081 -2.005
H 3.956 -2.164 -0.461
H 2.306 -2.492 0.036
H 4.158 -0.345 1.151
H 4.705 -2.500 1.922
H 3.406 -3.691 3.447
H 2.535 -3.663 1.915
H 0.999 -3.061 3.720
H 2.095 -1.792 4.270
H 0.298 -0.783 2.886
H 0.660 -1.889 1.580
H 2.530 0.197 2.771
H 2.325 1.452 0.748
H 0.686 1.104 1.301